Enthalpies of homolysis, computed (gas phase, 298.15 K, some bonds left out, machine-learned potential, ±0.02 eV)

C#CCC=CC=O:

bond: radicals formed; enthalpy of homolysis (eV)
C-H: [C]#CCC=CC=O + [H]; 5.800
C-H: C#CCC=[C]C=O + [H]; 4.823
C-H: C#CC[C]=CC=O + [H]; 4.779
C-C: [C]#C + [CH2]C=CC=O; 4.660
C-C: [CH]=CCC#C + [CH]=O; 4.269
C-C: C#C[CH2] + [CH]=CC=O; 3.949
C-H: C#CCC=C[C]=O + [H]; 3.916
C-H: C#C[CH]C=CC=O + [H]; 3.357

CC(=O)Nc1ccc2ccc(CN)cc2n1:

C-H: CC(=O)Nc1ccc2ccc(CN)[c]c2n1 + [H]; 4.975
C-H: CC(=O)Nc1[c]cc2ccc(CN)cc2n1 + [H]; 4.943
C-H: CC(=O)Nc1ccc2c[c]c(CN)cc2n1 + [H]; 4.901
C-H: CC(=O)Nc1ccc2[c]cc(CN)cc2n1 + [H]; 4.888
C-H: CC(=O)Nc1c[c]c2ccc(CN)cc2n1 + [H]; 4.888
C-N: CC([NH])=O + NCc1ccc2cc[c]nc2c1; 4.772
N-H: CC(=O)[N]c1ccc2ccc(CN)cc2n1 + [H]; 4.510
N-H: CC(=O)Nc1ccc2ccc(C[NH])cc2n1 + [H]; 4.352
C-H: [CH2]C(=O)Nc1ccc2ccc(CN)cc2n1 + [H]; 4.246
C-C: CC(=O)Nc1ccc2cc[c]cc2n1 + [CH2]N; 4.151
C-C: [CH3] + NCc1ccc2ccc(N[C]=O)nc2c1; 3.832
C-N: C[C]=O + [NH]c1ccc2ccc(CN)cc2n1; 3.769
C-H: CC(=O)Nc1ccc2ccc([CH]N)cc2n1 + [H]; 3.456
C-N: [CH2]c1ccc2ccc(NC(C)=O)nc2c1 + [NH2]; 3.156

CC(C)N1CCC(C(=O)O)SC1:

C-O: CC(C)N1CCC([C]=O)SC1 + [OH]; 4.647
O-H: CC(C)N1CCC(C([O])=O)SC1 + [H]; 4.455
C-H: [CH2]C(C)N1CCC(C(=O)O)SC1 + [H]; 4.392
C-H: CC(C)N1C[CH]C(C(=O)O)SC1 + [H]; 4.185
C-H: C[C](C)N1CCC(C(=O)O)SC1 + [H]; 3.985
C-H: CC(C)N1[CH]SC(C(=O)O)CC1 + [H]; 3.765
C-C: CC(C)N1CC[CH]SC1 + O=[C]O; 3.605
C-C: [CH3] + C[CH]N1CCC(C(=O)O)SC1; 3.425
C-N: C[CH]C + O=C(O)C1CC[N]CS1; 3.276

FC(F)(F)OC1C=COC1:

C-F: [F] + F[C](F)OC1C=COC1; 5.553
C-H: FC(F)(F)OC1[C]=COC1 + [H]; 5.218
C-H: FC(F)(F)OC1C=[C]OC1 + [H]; 5.059
C-O: F[C](F)F + [O]C1C=COC1; 4.552
C-H: FC(F)(F)OC1[CH]OC=C1 + [H]; 4.127
C-H: FC(F)(F)O[C]1C=COC1 + [H]; 3.846
C-O: [O]C(F)(F)F + [CH]1C=COC1; 3.608